**Computed reaction thermochemistry (isolated molecules, 298.15 K, ±3 kJ/mol)**

reaction: type | ΔH (kJ/mol) | Gibbs energy of reaction (kJ/mol)
- c1ccc2snnc2c1 + ClCl (chlorine) = Clc1cccc2snnc12 + Cl (hydrogen chloride): chlorination of the aromatic ring | -111.6 | -109.7